Calculated conformers (isolated molecules, atoms numbered as in the SMILES, hydrogens last, ±0.1 kcal/mol)

CC[C@H]1C[C@H](CN)[C@@H]1C(=O)Oc1ccnnn1

conformer	shape	energy above the lowest (kcal/mol)
1	C1-C2-C3-C4 69°; C4-C5-C6-N7 -61°; C5-C6-N7-H29 -159°; C5-C8-C9-O10 -134°; C8-C9-O11-C12 -170°	0.00
2	C1-C2-C3-C4 -173°; C4-C5-C6-N7 -50°; C5-C6-N7-H29 88°; C5-C8-C9-O10 -109°; C8-C9-O11-C12 -169°	0.08
3	C1-C2-C3-C4 -172°; C4-C5-C6-N7 -56°; C5-C6-N7-H29 -176°; C5-C8-C9-O10 52°; C8-C9-O11-C12 172°	0.26
4	C1-C2-C3-C4 68°; C4-C5-C6-N7 179°; C5-C6-N7-H29 81°; C5-C8-C9-O10 -83°; C8-C9-O11-C12 -166°	0.80
5	C1-C2-C3-C4 68°; C4-C5-C6-N7 72°; C5-C6-N7-H29 71°; C5-C8-C9-O10 -94°; C8-C9-O11-C12 -168°	1.67

CC[C@H]1C[C@@H](CN)[C@H]1C(=O)Oc1ccnnn1

conformer	shape	energy above the lowest (kcal/mol)
1	C1-C2-C3-C4 -173°; C4-C5-C6-N7 158°; C5-C6-N7-H29 60°; C5-C8-C9-O10 46°; C8-C9-O11-C12 172°	0.00
2	C1-C2-C3-C4 69°; C4-C5-C6-N7 157°; C5-C6-N7-H29 177°; C5-C8-C9-O10 45°; C8-C9-O11-C12 172°	0.53
3	C1-C2-C3-C4 -175°; C4-C5-C6-N7 151°; C5-C6-N7-H29 178°; C5-C8-C9-O10 -141°; C8-C9-O11-C12 -171°	1.20
4	C1-C2-C3-C4 -169°; C4-C5-C6-N7 173°; C5-C6-N7-H29 75°; C5-C8-C9-O10 73°; C8-C9-O11-C12 172°	1.54
5	C1-C2-C3-C4 68°; C4-C5-C6-N7 174°; C5-C6-N7-H29 74°; C5-C8-C9-O10 74°; C8-C9-O11-C12 171°	1.98